# Bond strengths, computed (isolated molecules, 298.15 K, ±0.6 kcal/mol)

## NC1CCC(C2CC2)CC1

bond	radicals formed	bond dissociation enthalpy (kcal/mol)
C-N	[NH2] + [CH]1CCC(C2CC2)CC1	85.2
C-H	N[C]1CCC(C2CC2)CC1 + [H]	89.6
C-H	NC1CC[C](C2CC2)CC1 + [H]	94.8
C-C	NC1CC[CH]CC1 + [CH]1CC1	96.9
C-H	NC1[CH]CC(C2CC2)CC1 + [H]	98.0
C-H	NC1C[CH]C(C2CC2)CC1 + [H]	99.0
N-H	[NH]C1CCC(C2CC2)CC1 + [H]	99.5
C-H	NC1CCC([C]2CC2)CC1 + [H]	104.9
C-H	NC1CCC(C2[CH]C2)CC1 + [H]	107.2

## NC(=O)COc1cccc([N+](=O)[O-])c1

bond	radicals formed	bond dissociation enthalpy (kcal/mol)
C-O	[CH2]C(N)=O + [O]c1cccc([N+](=O)[O-])c1	65.9
C-N	NC(=O)COc1c[c]ccc1 + O=[N+][O-]	72.9
C-C	N[C]=O + [CH2]Oc1cccc([N+](=O)[O-])c1	85.2
C-H	NC(=O)[CH]Oc1cccc([N+](=O)[O-])c1 + [H]	91.8
C-O	NC(=O)C[O] + O=[N+]([O-])c1c[c]ccc1	101.1
C-N	[NH2] + O=[C]COc1cccc([N+](=O)[O-])c1	101.3
C-H	NC(=O)COc1c[c]cc([N+](=O)[O-])c1 + [H]	113.6
C-H	NC(=O)COc1[c]ccc([N+](=O)[O-])c1 + [H]	113.7
N-H	[NH]C(=O)COc1cccc([N+](=O)[O-])c1 + [H]	115.1
C-H	NC(=O)COc1[c]c([N+](=O)[O-])ccc1 + [H]	116.0
C-H	NC(=O)COc1cc[c]c([N+](=O)[O-])c1 + [H]	116.6

## N#CC(CB(O)O)c1ccccc1

bond	radicals formed	bond dissociation enthalpy (kcal/mol)
C-C	N#C[CH]c1ccccc1 + [CH2]B(O)O	67.8
C-H	N#C[C](CB(O)O)c1ccccc1 + [H]	80.4
C-C	N#C[CH]CB(O)O + [c]1ccccc1	92.8
C-H	N#CC([CH]B(O)O)c1ccccc1 + [H]	96.4
C-C	[C]#N + OB(O)C[CH]c1ccccc1	106.0
C-B	[CH2]C(C#N)c1ccccc1 + O[B]O	106.3
C-H	N#CC(CB(O)O)c1c[c]ccc1 + [H]	113.1
C-H	N#CC(CB(O)O)c1cc[c]cc1 + [H]	113.4
C-H	N#CC(CB(O)O)c1[c]cccc1 + [H]	113.5
O-H	N#CC(CB([O])O)c1ccccc1 + [H]	116.6
B-O	N#CC(C[B]O)c1ccccc1 + [OH]	150.3